Computed electron affinities of radicals (gas phase, 298.15 K, machine-learned potential, ±0.5 kcal/mol):

radical: anion, electron affinity (kcal/mol)
- C=CCC(CC=C)=N[O]: C=CCC(CC=C)=N[O-], 39.4
- [C]#CCC(C)(C)C(C)(C)C: [C-]#CCC(C)(C)C(C)(C)C, 68.9
- CC(C)(C)C[C](C=O)CO: CC(C)(C)C[C-](C=O)CO, 48.5
- CC(C)(C)CC(C=O)C[O]: CC(C)(C)CC(C=O)C[O-], 56.3